Calculated molecules in contact (isolated molecules, best geometry found, against the relaxed molecules far apart, ±0.1 kcal/mol)

pair	energy gained on contact (kcal/mol)	closest contact
C[C@@H](F)[SiH3] with CNC(C)=O	5.0	F···H 2.07 Å
CC[SiH2]CF with CCl	3.5	F···H 2.33 Å
NC(=S)NCF with FC(F)F	5.4	H···F 2.09 Å
CS(=O)(=O)CS with CNC	8.7	H···N 1.90 Å
OB(O)CCl with C=C	3.7	H···C 2.38 Å
CCl with N#N	1.0	H···N 2.78 Å
[SiH3]C=S with FC(F)F	3.5	H···F 2.55 Å
NCCO with CCO	9.3	H···O 1.87 Å